Bonds broken and formed (calculated, gas phase, 298.15 K, bond dissociation enthalpies in kJ/mol, from a machine-learned potential, ±2 kJ/mol):

CC(=O)C(C)CCc1ccccc1 + hydrogen bromide (Br) -> CC(=O)C(C)Br + ethylbenzene (CCc1ccccc1)
Broken: C-C in CC(=O)C(C)CCc1ccccc1 339, Br-H in hydrogen bromide (Br) 365
Formed: C-Br in CC(=O)C(C)Br 254, C-H in ethylbenzene (CCc1ccccc1) 426
ΔH = 704 - 680 = 24 kJ/mol